**Isomers, calculated (isolated molecules, 298.15 K, machine-learned potential, ±0.2 kcal/mol)**

C12H13NO2:

isomer: relative enthalpy (kcal/mol)
C[C@H]1C(=O)NC(=O)[C@@H]1Cc1ccccc1: 0.0
C[C@H]1C(=O)NC(=O)[C@H]1Cc1ccccc1: 2.5

C11H11NO2:

COc1ccc(/C=C/[C@H](O)C#N)cc1: 0.0
COc1ccc(/C=C\[C@H](O)C#N)cc1: 2.6